**Conformers of C[Si](C)(C)[C@H]1COCC[C@H]1[C@H](O)[C@@H]1CO[C@H]2CC[C@H]2C1, computed (isolated molecules, atoms numbered as in the SMILES, hydrogens last, ±0.1 kcal/mol)**

conformer: shape | relative energy (kcal/mol)
1: C1-Si2-C5-C6 39°; C9-C10-C11-O12 51°; C10-C11-O12-H39 173°; C10-C11-C13-C14 -66° | 0.00
2: C1-Si2-C5-C6 160°; C9-C10-C11-O12 37°; C10-C11-O12-H39 -63°; C10-C11-C13-C14 -175° | 0.81
3: C1-Si2-C5-C6 160°; C9-C10-C11-O12 29°; C10-C11-O12-H39 61°; C10-C11-C13-C14 -175° | 1.56
4: C1-Si2-C5-C6 66°; C9-C10-C11-O12 66°; C10-C11-O12-H39 180°; C10-C11-C13-C14 -50° | 2.64
5: C1-Si2-C5-C6 -47°; C9-C10-C11-O12 25°; C10-C11-O12-H39 76°; C10-C11-C13-C14 -175° | 2.96